# Conformers of COC(=O)CC(=O)OCOC(C)=O (computed, gas phase, atoms numbered as in the SMILES, hydrogens last, ±0.1 kcal/mol)

conformer: shape | energy above the lowest (kcal/mol)
- 1: C1-O2-C3-O4 4°; O2-C3-C5-C6 48°; C3-C5-C6-O7 -134°; C5-C6-O8-C9 -169°; C6-O8-C9-O10 72° | 0.00
- 2: C1-O2-C3-O4 -2°; O2-C3-C5-C6 -49°; C3-C5-C6-O7 129°; C5-C6-O8-C9 -179°; C6-O8-C9-O10 84° | 0.98
- 3: C1-O2-C3-O4 0°; O2-C3-C5-C6 177°; C3-C5-C6-O7 100°; C5-C6-O8-C9 178°; C6-O8-C9-O10 -179° | 1.27
- 4: C1-O2-C3-O4 4°; O2-C3-C5-C6 83°; C3-C5-C6-O7 -2°; C5-C6-O8-C9 178°; C6-O8-C9-O10 -177° | 1.42
- 5: C1-O2-C3-O4 0°; O2-C3-C5-C6 175°; C3-C5-C6-O7 104°; C5-C6-O8-C9 178°; C6-O8-C9-O10 84° | 1.53